## Vibrations of N#CN1CCO[C@@H](O)C1, C5H8N2O2 (calculated, isolated molecules, harmonic)

Frequencies (harmonic, cm-1): 91, 149, 171, 251, 277, 354, 360, 396, 456, 520, 560, 592, 608, 802, 880, 931, 999, 1050, 1072, 1113, 1147, 1177, 1202, 1207, 1235, 1286, 1311, 1344, 1362, 1391, 1412, 1424, 1484, 1492, 1500, 1504, 2280, 2976, 3014, 3024, 3034, 3121, 3131, 3138, 3837
Zero-point energy: 86.7 kcal/mol
Entropy at 298.15 K (vibrations below 60 cm^-1 counted as 60): 371.0 J/(mol K)
Rotational constants (GHz): 3.210, 1.185, 0.903